## Acidities of CN(Cc1ccc(N)cc1)N=O (calculated, gas phase, 298.15 K, machine-learned potential, ±0.02 eV)

ion formed	atom	deprotonation enthalpy (eV)
CN(Cc1ccc([NH-])cc1)N=O	N	15.505